## Proton affinities, calculated (gas phase, 298.15 K, from a machine-learned potential, ±0.5 kcal/mol)

### CCC1CCN(OC)C(=O)C1

ion formed	atom	proton affinity (kcal/mol)
CCC1CCN(OC)C(=[OH+])C1	O	222.5

### CCCNC(=O)c1ccccc1

ion formed	atom	proton affinity (kcal/mol)
CCCNC(=[OH+])c1ccccc1	O	219.5

### C=COC(C=CC(N)=O)CO

ion formed	atom	proton affinity (kcal/mol)
C=COC(C=CC(N)=[OH+])CO	O	213.3

### N#Cc1ccc2cccc(O)c2c1

ion formed	atom	proton affinity (kcal/mol)
[NH+]#Cc1ccc2cccc(O)c2c1	N	199.8
N#Cc1ccc2cccc([OH2+])c2c1	O	171.4

### C=CC=CCC(C)=O

ion formed	atom	proton affinity (kcal/mol)
C=CC=CCC(C)=[OH+]	O	203.5